# Geometry (computed, gas phase, Å, at the energy minimum)

50
C16H29N3OS
N -3.005 -1.253 0.617
H -1.577 1.223 3.374
H 0.476 -2.258 -3.406
C 0.026 0.036 -0.837
H 2.427 -1.170 -0.637
C -0.023 1.840 -3.057
H 0.864 3.878 -1.386
H 0.835 -0.268 2.488
H 0.190 0.057 -4.269
H -1.066 -0.114 -0.831
H -2.096 -2.441 3.026
H 2.106 -2.867 1.132
H -1.031 -2.700 1.655
C -1.541 0.150 3.551
C -0.451 2.207 -1.647
C 2.885 0.475 0.635
H -0.345 -2.297 3.236
C 2.607 -1.918 1.332
S -4.033 -0.478 -0.363
H -2.496 -0.166 3.972
C 0.507 -0.467 -2.200
H 1.026 2.121 -3.181
H -0.746 4.306 -1.985
C -2.339 -0.322 1.272
N -3.604 1.059 0.094
O 0.276 1.427 -0.704
H -0.760 -0.059 4.282
H 1.580 -0.270 -2.274
C -1.238 -0.610 2.254
C -0.194 0.345 -3.288
H 2.666 0.848 1.637
H -1.261 0.094 -3.280
H 0.033 0.998 1.581
C 0.243 -1.955 -2.385
H -1.520 1.979 -1.527
C -0.200 3.655 -1.304
H 2.604 1.249 -0.075
C 0.607 -0.697 0.382
H 0.839 -2.568 -1.710
C -1.174 -2.105 2.554
H 3.962 0.313 0.574
C 0.103 -0.084 1.698
H -0.810 -2.182 -2.202
H 0.221 -1.718 0.309
H 2.407 -1.647 2.369
N -2.677 0.984 0.988
C 2.145 -0.831 0.363
H 3.681 -2.076 1.240
H -0.607 2.414 -3.780
H -0.522 3.864 -0.286

Structure: CC(C)[C@@H](CC(C)(C)c1nnsn1)[C@H]1O[C@@H](C)CC[C@@H]1C

36
C11H21NO3
H 3.291 1.012 1.387
H 0.073 -0.351 0.987
H 0.422 -0.585 -2.017
O 1.564 1.938 -0.449
H 5.032 0.858 1.136
C -4.802 -0.557 1.589
H 4.706 -0.124 -2.496
H 4.020 -0.592 1.162
C -1.515 -1.428 0.007
H -4.409 -0.168 2.539
H -1.537 -2.379 0.545
H 5.890 0.184 -1.220
C 4.896 -0.207 -1.428
C 1.514 0.798 -0.830
H 0.633 -1.697 0.023
H 4.873 -1.260 -1.151
H -5.228 0.276 1.035
H -1.820 -1.637 -1.021
C 4.059 0.454 0.857
H -0.864 1.707 0.403
H -2.147 -0.229 1.657
C 3.866 0.567 -0.640
H -5.610 -1.251 1.809
H -3.598 -2.134 1.207
H -1.767 2.534 -0.852
C -1.507 1.550 -0.465
O 2.581 0.002 -1.000
O -0.797 0.903 -1.516
H 3.857 1.614 -0.937
N -3.796 -1.236 0.786
C -2.540 -0.505 0.661
C 0.235 0.034 -1.139
C -0.090 -0.882 0.046
C -2.771 0.788 -0.114
H -3.303 0.551 -1.038
H -3.411 1.450 0.473

Structure: CN[C@@H]1CCO[C@@H](C(=O)OC(C)C)CC1

36
C11H21NO3
O -1.215 0.057 1.184
H 4.480 0.144 1.883
C -2.313 0.613 0.476
H -1.047 2.063 -0.431
C 2.585 -0.835 2.070
H -2.801 1.293 1.173
H -3.041 -0.161 0.211
H 2.151 0.098 3.952
H -2.682 2.008 -1.084
C -0.312 -0.505 -1.482
H -1.625 -1.955 1.387
C -0.907 -1.612 -0.613
H 3.521 -1.021 3.989
H 1.874 -1.655 3.929
H 3.091 1.241 1.868
C 3.458 0.273 1.529
O 1.259 -0.577 1.545
N -0.745 1.400 -2.915
H -0.294 0.812 -3.604
H -1.926 -1.825 -0.941
H -1.216 2.720 -4.457
H 3.462 0.266 0.441
H -0.351 -2.543 -0.732
H 2.906 -1.806 1.694
H 0.518 -0.013 -0.972
C -1.697 2.267 -3.592
H -2.009 3.074 -2.932
C -0.919 -1.284 0.887
H -2.212 -0.006 -2.318
H 0.091 -0.957 -2.392
H -2.599 1.739 -3.933
O 0.740 -2.756 1.772
C -1.344 0.538 -1.902
C 0.442 -1.626 1.471
C -1.849 1.390 -0.743
C 2.525 -0.856 3.582

Structure: CN[C@@H]1CCO[C@H](C(=O)OC(C)C)CC1

25
C9H10N2O3S
H 3.045 0.862 -0.696
C 2.360 -2.842 0.166
N -1.867 1.749 -1.080
C -1.716 1.087 0.302
H -4.533 2.169 -0.124
H 4.368 -3.215 -0.488
N -0.710 0.100 0.280
C 3.853 -1.138 -0.658
C 2.869 -0.179 -0.466
H -3.956 2.483 1.531
O -2.346 2.871 -1.077
S -3.267 0.307 0.764
H -1.447 1.911 0.954
H 0.418 -2.179 0.776
C 0.606 0.522 0.212
H -5.296 1.352 1.257
C -4.361 1.735 0.855
O 0.892 1.697 0.311
C 1.369 -1.886 0.351
H 2.167 -3.873 0.426
C 1.621 -0.552 0.030
H -0.942 -0.769 -0.174
O -1.544 1.107 -2.060
C 3.599 -2.470 -0.343
H 4.817 -0.849 -1.051

Structure: CS[C@@H](NC(=O)c1ccccc1)[N+](=O)[O-]

23
C8H11NO3
H 2.999 2.490 0.227
H 2.829 1.548 -2.022
C -2.239 -2.477 -0.861
H -0.005 -2.772 0.448
C 0.413 2.838 1.303
C -0.247 -1.722 0.327
H -0.572 2.875 0.806
C -1.363 -1.402 -0.324
N -3.355 -2.024 -1.496
C 0.710 -0.741 0.903
O 0.235 0.577 0.709
H -3.592 -1.051 -1.513
C 2.191 1.820 -0.039
H -1.642 -0.366 -0.467
H 1.280 0.655 -1.536
H 0.841 -0.935 1.974
C 2.093 1.314 -1.266
C 1.187 1.556 1.052
H 1.689 -0.868 0.428
O -1.987 -3.663 -0.758
H 1.705 1.296 1.982
H -4.012 -2.698 -1.841
O 0.839 3.749 1.962

Structure: C=C[C@@H](C=O)OC/C=C/C(N)=O

28
C12H15Br
H -3.266 -1.704 -0.383
H 2.732 -1.630 -0.427
C -2.271 -1.305 -0.253
H -2.769 2.037 -0.901
C -1.219 -2.161 0.036
H 2.026 -1.066 1.973
C -2.037 0.064 -0.390
H 1.570 1.887 -1.131
H 1.287 2.318 0.563
C -3.106 1.028 -0.687
H 0.873 -2.363 0.404
Br 3.861 0.556 2.261
C 1.886 1.700 -0.106
H -5.125 1.560 -0.932
C 2.733 -0.567 -0.661
C -0.731 0.541 -0.240
C 0.340 -0.305 0.045
C 1.767 0.217 0.230
H 2.448 -0.449 -1.706
H 3.748 -0.194 -0.533
C -4.418 0.778 -0.701
H 2.924 2.014 -0.007
H -4.822 -0.200 -0.481
H 1.389 0.548 2.343
H -1.403 -3.222 0.140
H -0.565 1.603 -0.354
C 2.074 -0.014 1.713
C 0.073 -1.670 0.186

Structure: C=Cc1cccc(C(C)(C)CBr)c1